# Proton affinities, calculated (gas phase, 298.15 K, from a machine-learned potential, ±0.6 kcal/mol)

## C#Cc1ccc2ccc(CC)nc2c1

| ion formed | atom | proton affinity (kcal/mol) |
| --- | --- | --- |
| C#Cc1ccc2ccc(CC)[nH+]c2c1 | N | 231.8 |

## C#Cc1ccc2ccc(CN)nc2c1

| ion formed | atom | proton affinity (kcal/mol) |
| --- | --- | --- |
| C#Cc1ccc2ccc(CN)[nH+]c2c1 | N | 237.2 |
| C#Cc1ccc2ccc(C[NH3+])nc2c1 | N | 229.2 |

## C#Cc1ccc2ccc(CO)cc2n1

| ion formed | atom | proton affinity (kcal/mol) |
| --- | --- | --- |
| C#Cc1ccc2ccc(CO)cc2[nH+]1 | N | 231.4 |
| C#Cc1ccc2ccc(C[OH2+])cc2n1 | O | 190.8 |

## C#Cc1ccc2ccc(CO)nc2c1

| ion formed | atom | proton affinity (kcal/mol) |
| --- | --- | --- |
| C#Cc1ccc2ccc(CO)[nH+]c2c1 | N | 230.9 |

## C#Cc1ccc2ccc(Cl)nc2c1

| ion formed | atom | proton affinity (kcal/mol) |
| --- | --- | --- |
| C#Cc1ccc2ccc(Cl)[nH+]c2c1 | N | 220.5 |

## C#Cc1ccc2ccc(F)cc2n1

| ion formed | atom | proton affinity (kcal/mol) |
| --- | --- | --- |
| C#Cc1ccc2ccc(F)cc2[nH+]1 | N | 225.0 |

## C#Cc1ccc2ccc(N(C)C)cc2n1

| ion formed | atom | proton affinity (kcal/mol) |
| --- | --- | --- |
| C#Cc1ccc2ccc(N(C)C)cc2[nH+]1 | N | 239.3 |
| C#Cc1ccc2ccc([NH+](C)C)cc2n1 | N | 224.2 |

## C#Cc1ccc2ccc(N)cc2n1

| ion formed | atom | proton affinity (kcal/mol) |
| --- | --- | --- |
| C#Cc1ccc2ccc(N)cc2[nH+]1 | N | 235.6 |
| C#Cc1ccc2ccc([NH3+])cc2n1 | N | 209.4 |

## C#Cc1ccc2ccc(N)nc2c1

| ion formed | atom | proton affinity (kcal/mol) |
| --- | --- | --- |
| C#Cc1ccc2ccc(N)[nH+]c2c1 | N | 230.8 |
| C#Cc1ccc2ccc([NH3+])nc2c1 | N | 209.0 |

## C#Cc1ccc2ccc(NC(C)=O)nc2c1

| ion formed | atom | proton affinity (kcal/mol) |
| --- | --- | --- |
| C#Cc1ccc2ccc(NC(C)=O)[nH+]c2c1 | N | 233.5 |

## C#Cc1ccc2ccc(OC(C)=O)cc2n1

| ion formed | atom | proton affinity (kcal/mol) |
| --- | --- | --- |
| C#Cc1ccc2ccc(OC(C)=O)cc2[nH+]1 | N | 229.9 |
| C#Cc1ccc2ccc(OC(C)=[OH+])cc2n1 | O | 200.5 |
| C#Cc1ccc2ccc([OH+]C(C)=O)cc2n1 | O | 181.6 |

## C#Cc1ccc2ccc(S)cc2n1

| ion formed | atom | proton affinity (kcal/mol) |
| --- | --- | --- |
| C#Cc1ccc2ccc(S)cc2[nH+]1 | N | 228.6 |
| C#Cc1ccc2ccc([SH2+])cc2n1 | S | 188.5 |